Calculated enthalpies of isomers (isolated molecules, 298.15 K)

**C10H12N2O2 (±0.6 kcal/mol)**

isomer,enthalpy above the lowest of these (kcal/mol)
C#C[C@H](C)Oc1ncncc1CCO,61.8
CC(=O)[C@H]1c2ccnnc2CO[C@H]1C,42.6
O=C(Oc1ccnnc1)C1CCCC1,37.7
C=C(Nc1ccc(OC)cc1)C(N)=O,22.8
O=C(OC1CCCC1)c1cncnc1,11.4
CCO[C@H](O)c1nc2ccccc2[nH]1,8.4
C[C@H](CO)c1cc2[nH]cnc2cc1O,7.8
O=C(O)c1cnc2c(n1)CCCCC2,0.0

**C17H25F3O4 (±0.3 kcal/mol)**

isomer,enthalpy above the lowest of these (kcal/mol)
O=C(OC[C@H]1CCCOC1)[C@]12CCC[C@@H]1C[C@H](OC(F)(F)F)CC2,1.4
O=C(OC[C@H]1CCCOC1)[C@@]12CCC[C@H]1C[C@H](OC(F)(F)F)CC2,0.8
O=C(OC[C@H]1CCCOC1)[C@]12CCC[C@H]1C[C@@H](OC(F)(F)F)CC2,0.0
O=C(OC[C@H]1CCCOC1)[C@]12CCC[C@H]1C[C@H](OC(F)(F)F)CC2,0.0

**C10H16O2S (±0.2 kcal/mol)**

isomer,enthalpy above the lowest of these (kcal/mol)
C=C[C@H](CC(=O)O)C[C@H](C=C)SC,1.0
C=C[C@H](CC(=O)O)C[C@@H](C=C)SC,0.0

**C13H15NO2 (±0.3 kcal/mol)**

isomer,enthalpy above the lowest of these (kcal/mol)
C=C[C@H](O/C=C/NC(C)=O)c1ccccc1,3.4
C=C[C@H](O/C=C\NC(C)=O)c1ccccc1,0.0

**C4H4N2O2S (±0.4 kcal/mol)**

isomer,enthalpy above the lowest of these (kcal/mol)
C=C[C@H](SC#N)[N+](=O)[O-],107.7
O=[N+]([O-])c1ccc(S)[nH]1,80.7
O=CN(O)c1nccs1,50.9
COC(=O)c1cnns1,34.8
COC(=O)c1ncsn1,18.4
COC(=O)c1ncns1,16.5
NC(=O)Oc1cnsc1,8.2
Nc1csc(C(=O)O)n1,0.0

**C10H14O2 (±0.5 kcal/mol)**

isomer,enthalpy above the lowest of these (kcal/mol)
COOCCCc1ccccc1,55.6
O=C(CCC(=O)C1CC1)C1CC1,23.5
C=C(C)[C@H](C=O)/C=C/CC(C)=O,19.6
COCc1cccc(COC)c1,14.5
C#C[C@H]1CCC[C@@H](OC(C)=O)C1,10.8
COc1cccc(CCCO)c1,0.0